## Reaction enthalpies from bond strengths (calculated, gas phase, 298.15 K, bond dissociation enthalpies in kJ/mol, ±1.9 kJ/mol)

NCC=C=CCCl + C → CCN + C=C=CCCl; broken C-C in NCC=C=CCCl 305.1, C-H in C 438.0; formed C-C in CCN 345.1, C-H in C=C=CCCl 377.0; ΔH 743.1 - 722.1 = 21.0 kJ/mol